## Bond strengths, computed (isolated molecules, 298.15 K, ±2 kJ/mol)

### Cc1ccc(C=CC(O)C(N)=O)cc1

bond: radicals formed | bond dissociation enthalpy (kJ/mol)
C-C: [CH3] + NC(=O)C(O)C=Cc1cc[c]cc1 | 434
C-C: Cc1cc[c]cc1 + [CH]=CC(O)C(N)=O | 492
C-C: [CH]=Cc1ccc(C)cc1 + NC(=O)[CH]O | 369
C-O: Cc1ccc(C=C[CH]C(N)=O)cc1 + [OH] | 322
C-C: Cc1ccc(C=C[CH]O)cc1 + N[C]=O | 282
C-N: Cc1ccc(C=CC(O)[C]=O)cc1 + [NH2] | 433
C-H: [CH2]c1ccc(C=CC(O)C(N)=O)cc1 + [H] | 369
C-H: Cc1[c]cc(C=CC(O)C(N)=O)cc1 + [H] | 471
C-H: Cc1c[c]c(C=CC(O)C(N)=O)cc1 + [H] | 469
C-H: Cc1ccc([C]=CC(O)C(N)=O)cc1 + [H] | 436
C-H: Cc1ccc(C=[C]C(O)C(N)=O)cc1 + [H] | 461
C-H: Cc1ccc(C=C[C](O)C(N)=O)cc1 + [H] | 310
O-H: Cc1ccc(C=CC([O])C(N)=O)cc1 + [H] | 448
N-H: Cc1ccc(C=CC(O)C([NH])=O)cc1 + [H] | 478

### CC(=O)NCC=CC(=O)Cc1ccccc1

C-C: [CH3] + O=[C]NCC=CC(=O)Cc1ccccc1 | 374
C-N: C[C]=O + [NH]CC=CC(=O)Cc1ccccc1 | 407
C-N: CC([NH])=O + [CH2]C=CC(=O)Cc1ccccc1 | 329
C-C: [CH2]NC(C)=O + [CH]=CC(=O)Cc1ccccc1 | 402
C-C: [CH]=CCNC(C)=O + O=[C]Cc1ccccc1 | 410
C-C: CC(=O)NCC=C[C]=O + [CH2]c1ccccc1 | 303
C-C: [CH2]C(=O)C=CCNC(C)=O + [c]1ccccc1 | 409
C-H: [CH2]C(=O)NCC=CC(=O)Cc1ccccc1 + [H] | 413
N-H: CC(=O)[N]CC=CC(=O)Cc1ccccc1 + [H] | 451
C-H: CC(=O)N[CH]C=CC(=O)Cc1ccccc1 + [H] | 301
C-H: CC(=O)NC[C]=CC(=O)Cc1ccccc1 + [H] | 452
C-H: CC(=O)NCC=[C]C(=O)Cc1ccccc1 + [H] | 444
C-H: CC(=O)NCC=CC(=O)[CH]c1ccccc1 + [H] | 354
C-H: CC(=O)NCC=CC(=O)Cc1[c]cccc1 + [H] | 473
C-H: CC(=O)NCC=CC(=O)Cc1c[c]ccc1 + [H] | 471
C-H: CC(=O)NCC=CC(=O)Cc1cc[c]cc1 + [H] | 472

### O=C(O)C1CNC1=O

C-O: O=[C]C1CNC1=O + [OH] | 461
C-C: O=[C]O + O=C1[CH]CN1 | 384
O-H: [O]C(=O)C1CNC1=O + [H] | 464
C-H: O=C(O)[C]1CNC1=O + [H] | 409
C-H: O=C(O)C1[CH]NC1=O + [H] | 415
N-H: O=C(O)C1C[N]C1=O + [H] | 455

### N#CCC1CCC=CC1O

C-C: [C]#N + [CH2]C1CCC=CC1O | 511
C-C: [CH2]C#N + OC1[CH]CCC=C1 | 353
C-O: N#CCC1[CH]C=CCC1 + [OH] | 338
C-H: N#C[CH]C1CCC=CC1O + [H] | 392
C-H: N#CC[C]1CCC=CC1O + [H] | 415
C-H: N#CCC1[CH]CC=CC1O + [H] | 416
C-H: N#CCC1C[CH]C=CC1O + [H] | 353
C-H: N#CCC1CC[C]=CC1O + [H] | 459
C-H: N#CCC1CCC=[C]C1O + [H] | 463
C-H: N#CCC1CCC=C[C]1O + [H] | 337
O-H: N#CCC1CCC=CC1[O] + [H] | 444

### C=CC=C(CC#N)C(=O)C1CC1

C-C: [CH]=C + [CH]=C(CC#N)C(=O)C1CC1 | 478
C-C: C=CC=[C]C(=O)C1CC1 + [CH2]C#N | 390
C-C: [CH2]C(=CC=C)C(=O)C1CC1 + [C]#N | 431
C-C: C=CC=[C]CC#N + O=[C]C1CC1 | 403
C-C: C=CC=C([C]=O)CC#N + [CH]1CC1 | 396
C-H: [CH]=CC=C(CC#N)C(=O)C1CC1 + [H] | 469
C-H: C=[C]C=C(CC#N)C(=O)C1CC1 + [H] | 404
C-H: C=C[C]=C(CC#N)C(=O)C1CC1 + [H] | 421
C-H: C=CC=C([CH]C#N)C(=O)C1CC1 + [H] | 337
C-H: C=CC=C(CC#N)C(=O)[C]1CC1 + [H] | 438
C-H: C=CC=C(CC#N)C(=O)C1[CH]C1 + [H] | 463

### CP(C)(=O)CC(=O)NCBr

C-P: [CH3] + C[P](=O)CC(=O)NCBr | 367
C-P: C[P](C)=O + [CH2]C(=O)NCBr | 363
C-C: [CH2]P(C)(C)=O + O=[C]NCBr | 397
C-N: CP(C)(=O)C[C]=O + [NH]CBr | 428
C-N: CP(C)(=O)CC([NH])=O + [CH2]Br | 415
C-Br: [CH2]NC(=O)CP(C)(C)=O + [Br] | 272
C-H: [CH2]P(C)(=O)CC(=O)NCBr + [H] | 431
C-H: CP(C)(=O)[CH]C(=O)NCBr + [H] | 409
N-H: CP(C)(=O)CC(=O)[N]CBr + [H] | 479
C-H: CP(C)(=O)CC(=O)N[CH]Br + [H] | 406

### NCCOCS

C-N: [NH2] + [CH2]COCS | 365
C-C: [CH2]N + [CH2]OCS | 340
C-O: [CH2]CN + [O]CS | 365
C-O: NCC[O] + [CH2]S | 337
C-S: [CH2]OCCN + [SH] | 304
N-H: [NH]CCOCS + [H] | 422
C-H: N[CH]COCS + [H] | 385
C-H: NC[CH]OCS + [H] | 404
C-H: NCCO[CH]S + [H] | 393
S-H: NCCOC[S] + [H] | 365

### COC1CCC(S(C)(=O)=O)C(SC)C1

C-O: [CH3] + CSC1CC([O])CCC1S(C)(=O)=O | 353
C-O: C[O] + CSC1C[CH]CCC1S(C)(=O)=O | 361
C-S: COC1CC[CH]C(SC)C1 + C[S](=O)=O | 292
C-S: COC1CCC([S](=O)=O)C(SC)C1 + [CH3] | 290
C-S: COC1C[CH]C(S(C)(=O)=O)CC1 + C[S] | 294
C-S: COC1CCC(S(C)(=O)=O)C([S])C1 + [CH3] | 306
C-H: [CH2]OC1CCC(S(C)(=O)=O)C(SC)C1 + [H] | 400
C-H: CO[C]1CCC(S(C)(=O)=O)C(SC)C1 + [H] | 397
C-H: COC1[CH]CC(S(C)(=O)=O)C(SC)C1 + [H] | 417
C-H: COC1C[CH]C(S(C)(=O)=O)C(SC)C1 + [H] | 419
C-H: COC1CC[C](S(C)(=O)=O)C(SC)C1 + [H] | 396
C-H: [CH2]S(=O)(=O)C1CCC(OC)CC1SC + [H] | 430
C-H: COC1CCC(S(C)(=O)=O)[C](SC)C1 + [H] | 373
C-H: [CH2]SC1CC(OC)CCC1S(C)(=O)=O + [H] | 397
C-H: COC1[CH]C(SC)C(S(C)(=O)=O)CC1 + [H] | 417